## Computed conformers of COc1ccc2ccc(C(C)C)nc2c1 (gas phase, atoms numbered as in the SMILES, hydrogens last, from a machine-learned potential, ±0.1 kcal/mol)

| conformer | shape | energy above the lowest (kcal/mol) |
| --- | --- | --- |
| 1 | C1-O2-C3-C4 -180°; C8-C9-C10-C11 -119° | 0.00 |
| 2 | C1-O2-C3-C4 -180°; C8-C9-C10-C11 -88° | 0.23 |
| 3 | C1-O2-C3-C4 -180°; C8-C9-C10-C11 64° | 0.46 |
| 4 | C1-O2-C3-C4 0°; C8-C9-C10-C11 -118° | 2.25 |